Torsional profiles (calculated, isolated molecules, the rest relaxed at each angle, atoms numbered as in the SMILES, hydrogens last, ±0.4 kJ/mol)

C[Si](C)(C)C1=CCCC1:

{"c1_si2_c5_c6_angle_degrees": 0, "torsional_energy_kj_per_mol": 0}
{"c1_si2_c5_c6_angle_degrees": 30, "torsional_energy_kj_per_mol": 3}
{"c1_si2_c5_c6_angle_degrees": 60, "torsional_energy_kj_per_mol": 6}
{"c1_si2_c5_c6_angle_degrees": 90, "torsional_energy_kj_per_mol": 3}
{"c1_si2_c5_c6_angle_degrees": 120, "torsional_energy_kj_per_mol": 0}
{"c1_si2_c5_c6_angle_degrees": 150, "torsional_energy_kj_per_mol": 2}
{"c1_si2_c5_c6_angle_degrees": 180, "torsional_energy_kj_per_mol": 6}
{"c1_si2_c5_c6_angle_degrees": 210, "torsional_energy_kj_per_mol": 2}
{"c1_si2_c5_c6_angle_degrees": 240, "torsional_energy_kj_per_mol": 0}
{"c1_si2_c5_c6_angle_degrees": 270, "torsional_energy_kj_per_mol": 3}
{"c1_si2_c5_c6_angle_degrees": 300, "torsional_energy_kj_per_mol": 6}
{"c1_si2_c5_c6_angle_degrees": 330, "torsional_energy_kj_per_mol": 3}

C=C/C=N/OC:

{"c3_n4_o5_c6_angle_degrees": 0, "torsional_energy_kj_per_mol": 23}
{"c3_n4_o5_c6_angle_degrees": 30, "torsional_energy_kj_per_mol": 29}
{"c3_n4_o5_c6_angle_degrees": 60, "torsional_energy_kj_per_mol": 37}
{"c3_n4_o5_c6_angle_degrees": 90, "torsional_energy_kj_per_mol": 29}
{"c3_n4_o5_c6_angle_degrees": 120, "torsional_energy_kj_per_mol": 17}
{"c3_n4_o5_c6_angle_degrees": 150, "torsional_energy_kj_per_mol": 5}
{"c3_n4_o5_c6_angle_degrees": 180, "torsional_energy_kj_per_mol": 0}
{"c3_n4_o5_c6_angle_degrees": 210, "torsional_energy_kj_per_mol": 5}
{"c3_n4_o5_c6_angle_degrees": 240, "torsional_energy_kj_per_mol": 17}
{"c3_n4_o5_c6_angle_degrees": 270, "torsional_energy_kj_per_mol": 29}
{"c3_n4_o5_c6_angle_degrees": 300, "torsional_energy_kj_per_mol": 37}
{"c3_n4_o5_c6_angle_degrees": 330, "torsional_energy_kj_per_mol": 29}